# Calculated enthalpies of isomers (gas phase, 298.15 K)

## C7H8O6 (±0.2 kcal/mol)

| isomer | relative enthalpy (kcal/mol) |
| --- | --- |
| COC(=O)/C(O)=C\C(=O)CC(=O)O | 5.9 |
| COC(=O)/C(O)=C/C(=O)CC(=O)O | 0.0 |

## C11H17NO3 (±0.7 kcal/mol)

| isomer | relative enthalpy (kcal/mol) |
| --- | --- |
| COC(=O)[C@H]1CC[C@H]1C[C@@H]1CN[C@@H]2O[C@H]12 | 52.4 |
| CC(=O)[C@H]1CO[C@@H]2[C@H]1CCC[C@H]2/C=N/O | 51.9 |
| O=C(O)/C(=N/[C@H]1CCOC1)C1CCCC1 | 21.1 |
| O=C[C@]12CCNC[C@H]1C[C@@H](C(=O)O)CC2 | 0.0 |

## C6H8FN2PS (±0.2 kcal/mol)

| isomer | relative enthalpy (kcal/mol) |
| --- | --- |
| C=C[C@H](F)[P@](C)c1ncsn1 | 1.2 |
| C=C[C@H](F)[P@@](C)c1ncsn1 | 0.0 |

## C12H17NS (±0.6 kcal/mol)

| isomer | relative enthalpy (kcal/mol) |
| --- | --- |
| CSC/C=C/c1cccc(N(C)C)c1 | 23.5 |
| CSc1cc(C2CC2)cc(C(C)C)n1 | 15.0 |
| CC(C)(C)c1cc(S)cc(C2CC2)n1 | 12.4 |
| CN(C)c1cccc2c1CCCCS2 | 10.1 |
| c1cc(SCC2CCCCC2)ccn1 | 0.0 |

## C12H20N2O3S (±0.3 kcal/mol)

| isomer | relative enthalpy (kcal/mol) |
| --- | --- |
| COC(=O)CS[C@H]1CN[C@H]2[C@@H](CC[C@@H]2/C=N\O)C1 | 1.0 |
| COC(=O)CS[C@H]1CN[C@H]2[C@H](CC[C@@H]2/C=N\O)C1 | 0.7 |
| COC(=O)CS[C@H]1CN[C@H]2[C@H](CC[C@@H]2/C=N/O)C1 | 0.6 |
| COC(=O)CS[C@H]1CN[C@H]2[C@H](CC[C@H]2/C=N/O)C1 | 0.0 |

## C17H25N3 (±0.3 kcal/mol)

| isomer | relative enthalpy (kcal/mol) |
| --- | --- |
| C=C[C@H]1C[C@H](/C=C\c2nc[nH]n2)C[C@@H]2CCCCC[C@@H]21 | 2.7 |
| C=C[C@H]1C[C@H](/C=C\c2nc[nH]n2)C[C@H]2CCCCC[C@H]21 | 2.4 |
| C=C[C@H]1C[C@H](/C=C/c2nc[nH]n2)C[C@H]2CCCCC[C@H]21 | 0.6 |
| C=C[C@H]1C[C@H](/C=C/c2nc[nH]n2)C[C@@H]2CCCCC[C@@H]21 | 0.0 |

## C11H18OS (±0.2 kcal/mol)

| isomer | relative enthalpy (kcal/mol) |
| --- | --- |
| OC[C@]12CC[C@@H]3CC[C@]31CCSC2 | 57.5 |
| OC[C@]12CC[C@H]3CC[C@@]31CCSC2 | 26.3 |
| OC[C@]12CC[C@H]3CC[C@]31CCSC2 | 3.7 |
| OC[C@]12CC[C@@H]3CC[C@@]31CCSC2 | 0.0 |

## C13H10N4O3 (±0.3 kcal/mol)

| isomer | relative enthalpy (kcal/mol) |
| --- | --- |
| NC(=O)c1cccc(/C=C\C(=O)Oc2cnncn2)c1 | 2.0 |
| NC(=O)c1cccc(/C=C/C(=O)Oc2cnncn2)c1 | 0.0 |